## Tautomers, calculated (gas phase, 298.15 K, from a machine-learned potential, ±3 kJ/mol)

| tautomer A | tautomer B | ΔH (A to B) (kJ/mol) | ΔG (A to B) (kJ/mol) |
| --- | --- | --- | --- |
| N=C(O)C(CN)C1CON(C=O)C1NO | NCC(C(N)=O)C1CON(C=O)C1NO | -59 | -58 |
| NCC(=C(N)O)C1CON(C=O)C1NO | NCC(C(N)=O)C1CON(C=O)C1NO | -94 | -94 |
| OC(O)=C1CCSC1 | O=C(O)C1CCSC1 | -107 | -103 |